Computed reaction enthalpies from bond strengths (gas phase, 298.15 K, bond dissociation enthalpies in kcal/mol, ±0.5 kcal/mol)

O=C(O)C([SiH3])C(=O)O + Br (hydrogen bromide) → O=C(O)Br + O=C(O)C[SiH3]; broken C-C in O=C(O)C([SiH3])C(=O)O 85.8, Br-H in Br (hydrogen bromide) 87.2; formed C-Br in O=C(O)Br 68.8, C-H in O=C(O)C[SiH3] 95.5; ΔH 173.0 - 164.3 = 8.7 kcal/mol